## Geometry (computed, gas phase, Å, at the energy minimum)

### O=CC/C=C/c1cccc(CO)c1, C11H12O2

25
O=CC/C=C/c1cccc(CO)c1 C11H12O2
C 1.8373 3.0246 1.0405
C 0.6174 0.8639 1.2521
O -1.3187 -3.0787 -2.8192
C -1.3349 -1.5351 -0.9350
H -0.1135 0.1746 -1.3035
C -0.5271 -0.4769 -0.5440
C 3.0082 3.3515 0.1488
C -1.8442 -2.4061 0.0333
H -1.9304 -2.8822 2.1203
H 3.6950 4.1219 0.5434
H 0.6480 2.0181 -0.5070
H 0.9555 0.8073 2.2827
C -1.5407 -2.2079 1.3710
O 3.2081 2.8478 -0.9283
H 1.2714 3.9586 1.1456
H -0.4004 -3.2380 -2.5913
H -0.5018 -0.9863 2.7997
C -0.2235 -0.2531 0.8056
H -1.1400 -1.0134 -2.9983
H -2.4608 -3.2395 -0.2746
H -2.7189 -1.6684 -2.5651
C -1.6483 -1.7653 -2.3889
H 2.2218 2.7979 2.0379
C 0.9758 1.9232 0.5204
C -0.7351 -1.1385 1.7538

Rotational constants (GHz): 1.397, 0.351, 0.290

### COc1ccc(C2C=COC=C2)cc1, C12H12O2

26
COc1ccc(C2C=COC=C2)cc1 C12H12O2
C 2.1616 -1.3231 2.8657
H -2.2671 0.0058 0.7637
C 1.6830 -3.0968 1.4643
C -1.6231 1.1580 -0.9228
H 1.5430 1.2579 -2.1039
C 0.5220 -2.5664 1.0865
H -2.6099 1.5545 -1.1042
C 0.8965 0.1009 -0.4084
O -0.6185 2.3559 -2.7886
H 2.0541 -4.0453 1.1105
H 1.8788 -0.3096 -0.2124
C 1.0270 -0.6962 2.5632
C 0.7194 0.9738 -1.4646
H -2.6087 2.1066 -3.3189
C -0.1750 -0.2638 0.4138
O 2.5587 -2.5247 2.3460
H -0.0789 -3.1188 0.3782
C -1.8901 2.8950 -3.0879
C -0.5455 1.5077 -1.7276
H -0.9399 -1.3499 2.0549
H -1.7512 3.5244 -3.9603
C -1.4229 0.2743 0.1406
H 0.8318 0.2527 3.0421
C 0.0331 -1.2275 1.5671
H 2.8907 -0.9434 3.5635
H -2.2690 3.4981 -2.2607

Rotational constants (GHz): 2.278, 0.317, 0.307

### CO/N=C(/N)[C@]12NCC[C@H]1N[C@](SC)(C(N)=O)O2, C9H17N5O3S

35
CO/N=C(/N)[C@]12NCC[C@H]1N[C@](SC)(C(N)=O)O2 C9H17N5O3S
H -0.6114 2.4117 -3.2336
C 0.8367 0.5632 0.6605
H 3.6057 1.0452 1.7367
H -1.3668 -2.7895 2.4706
H 0.2732 -3.1635 1.8764
N -3.4544 -0.1650 -0.7369
H -0.6140 0.6810 2.7533
S 1.7027 2.1874 0.7773
H 0.3279 2.4869 -1.7255
H 0.2762 -0.3457 3.8383
N 0.2067 0.1454 2.9670
C 1.0511 -0.1948 1.9762
H 3.5896 0.9664 -0.0435
N -2.0964 -1.6785 0.3068
H 1.4583 0.6640 -2.8847
H -1.1579 -3.9140 1.1077
H -0.0857 0.0750 -3.5319
C 0.1814 -0.3092 -1.4231
H 4.0356 2.4805 0.7799
H -3.4630 0.2944 -1.6338
C 0.3985 0.5470 -2.6771
H 1.5222 -1.1420 -0.1046
O 1.9569 -1.0037 2.0892
C -2.1944 -0.5880 -0.3626
O -0.5274 0.8936 0.4963
N 1.2673 -0.2275 -0.4533
C -0.7655 -3.0197 1.5908
H -4.1628 -0.8718 -0.6221
H -1.9847 2.0927 -1.1316
C -0.3068 1.8538 -2.3512
C -1.0470 0.3399 -0.7277
H -0.0023 -1.3518 -1.6663
O -0.7642 -1.9258 0.6908
C 3.4036 1.5966 0.8225
N -1.4890 1.3657 -1.6310

Rotational constants (GHz): 0.520, 0.421, 0.291

### CO/N=C(/N)[C@]12NCC[C@H]1N[C@@](SC)(C(N)=O)O2, C9H17N5O3S

35
CO/N=C(/N)[C@]12NCC[C@H]1N[C@@](SC)(C(N)=O)O2 C9H17N5O3S
H 1.4108 -0.7400 -2.4435
C -0.5886 0.2417 -0.5332
H 0.8263 -1.5731 4.4004
N -2.7350 -0.5155 0.3959
O -0.6846 1.0844 0.6204
C 1.0951 -0.7505 3.7417
N -1.9770 -1.6197 -1.4435
H 1.2148 2.1309 -1.4124
H -0.9922 0.5581 -2.4695
C 0.8207 -0.4401 -0.3971
H -2.7458 0.3774 0.8520
H 0.7309 -1.5177 -0.2947
O -0.8822 -1.7068 -2.3409
H 2.6275 0.1111 -1.4799
H 0.9614 1.5876 -3.0681
H -3.6183 -0.9659 0.2370
N -0.0681 3.0384 2.2438
C 0.3546 0.7586 1.5357
H 2.1255 0.8388 0.5846
H -2.0088 -2.8482 -3.6475
C 0.8292 2.0315 2.2338
H 0.2082 3.9093 2.6578
C 0.8485 1.3046 -2.0247
H -1.0483 -3.7656 -2.4644
H -0.8765 2.9903 1.6524
H 1.8998 -1.0545 3.0778
O 1.9307 2.0855 2.7486
S -0.3760 -0.3958 2.7637
C -1.7902 -0.6904 -0.5745
C -1.0647 -2.8845 -3.1051
H 1.4004 0.1111 4.3273
C 1.5580 -0.0031 -1.6580
H -0.2330 -2.9174 -3.8043
N 1.4154 0.1507 0.8007
N -0.5684 1.0787 -1.7122

Rotational constants (GHz): 0.667, 0.294, 0.264

### N#CCC[C@H](C=O)c1ccc(C#N)cc1, C12H10N2O

25
N#CCC[C@H](C=O)c1ccc(C#N)cc1 C12H10N2O
H -0.4447 -0.6439 -3.0804
C -2.3371 -0.2441 0.9046
C 0.6590 0.2549 -1.3779
H 1.2795 1.3730 1.1709
H 1.8799 1.9714 -1.7743
O -0.3167 1.3516 -3.2849
H 1.4843 -0.4488 -1.5272
H -0.3896 -2.8004 2.0035
H 0.4034 2.3409 -0.9124
C -0.0893 0.3263 -2.6923
N -3.4821 -2.2886 3.5107
C -0.2559 -0.3291 -0.3248
C 1.9645 1.5896 0.3508
N 3.7958 -0.2822 0.3243
C 1.2170 1.6202 -0.9845
C -1.4994 0.2581 -0.0792
C -1.9323 -1.3487 1.6571
C 3.0085 0.5641 0.3596
H 2.4228 2.5566 0.5509
H 1.0996 -1.8904 0.2494
H -3.2996 0.2082 1.0929
C 0.1348 -1.4352 0.4285
H -1.8163 1.1124 -0.6639
C -0.6949 -1.9462 1.4174
C -2.7912 -1.8697 2.6811

Rotational constants (GHz): 0.933, 0.374, 0.299

### O=C(Cc1ccc(F)cc1)NCCl, C9H9ClFNO

22
O=C(Cc1ccc(F)cc1)NCCl C9H9ClFNO
C 0.7253 -0.7508 0.2247
H -0.5582 -2.4083 0.6953
C -1.7394 -1.0882 -0.4366
C 2.4970 0.7516 -0.4785
C 2.7199 1.0685 0.8490
H -0.1230 -2.3016 -0.9929
O -2.6965 -1.7815 -0.7087
C 1.9817 0.5076 1.8754
C 1.4947 -0.1634 -0.7809
H 3.0996 1.2092 -1.2484
H 1.3099 -0.4238 -1.8150
C -2.9760 0.9555 -0.8137
H 0.3956 -0.8504 2.3422
C -0.3831 -1.7049 -0.1183
H -3.8334 0.3054 -0.6921
F 3.6869 1.9472 1.1521
H -3.1014 1.8936 -0.2878
Cl -2.9028 1.3817 -2.5677
C 0.9823 -0.4025 1.5512
H 2.1932 0.7799 2.8984
N -1.8141 0.2781 -0.3733
H -0.9582 0.7971 -0.2747

Rotational constants (GHz): 1.193, 0.341, 0.296